## Isomers, calculated (gas phase, 298.15 K)

### C13H18N4O2S2 (±0.9 kcal/mol)

isomer	enthalpy above the lowest of these (kcal/mol)
O=C(N[C@H]1CCC[C@H]2CCS[C@H]3O[C@H]3[C@@H]21)c1n[nH]c(S)n1	3.5
CC(C)(C)c1ncncc1NC(=O)[C@H]1N[C@H]2SOC[C@H]2S1	0.0

### C12H9NO3 (±0.7 kcal/mol)

isomer	enthalpy above the lowest of these (kcal/mol)
NC(=O)c1ccc2cccc(C(=O)O)c2c1	0.0
CC(=O)c1ccc2cccc([N+](=O)[O-])c2c1	90.7
CC(=O)c1cccc2ccc([N+](=O)[O-])cc12	90.9

### C14H11F3 (±0.3 kcal/mol)

isomer	enthalpy above the lowest of these (kcal/mol)
CC#C/C=C\C=C/c1ccc(C(F)(F)F)cc1	2.7
CC#C/C=C/C=C/c1ccc(C(F)(F)F)cc1	0.4
CC#C/C=C\C=C\c1ccc(C(F)(F)F)cc1	0.0
CC#C/C=C/C=C\c1ccc(C(F)(F)F)cc1	2.8

### C15H20BrN3OS (±0.3 kcal/mol)

isomer	enthalpy above the lowest of these (kcal/mol)
O=C(Nc1cccc(Br)c1)N[C@H]1C[C@@H]2CSC[C@@H]2CCN1	4.6
O=C(Nc1cccc(Br)c1)N[C@H]1C[C@@H]2CSC[C@H]2CCN1	1.3
O=C(Nc1cccc(Br)c1)N[C@H]1C[C@H]2CSC[C@H]2CCN1	1.9
O=C(Nc1cccc(Br)c1)N[C@H]1C[C@H]2CSC[C@@H]2CCN1	0.0